# Computed conformers of C#CC(F)(F)[C@H](Br)O[C@]1(N)CS1 (gas phase, atoms numbered as in the SMILES, hydrogens last, ±0.004 eV)

| conformer | shape | energy above the lowest (eV) |
| --- | --- | --- |
| 1 | C2-C3-C6-Br7 65°; C3-C6-O8-C9 -167°; C6-O8-C9-N10 -95°; O8-C9-N10-H15 -53° | 0.000 |
| 2 | C2-C3-C6-Br7 -177°; C3-C6-O8-C9 -163°; C6-O8-C9-N10 -92°; O8-C9-N10-H15 -53° | 0.009 |
| 3 | C2-C3-C6-Br7 -178°; C3-C6-O8-C9 -160°; C6-O8-C9-N10 52°; O8-C9-N10-H15 71° | 0.049 |
| 4 | C2-C3-C6-Br7 65°; C3-C6-O8-C9 -136°; C6-O8-C9-N10 -52°; O8-C9-N10-H15 171° | 0.056 |
| 5 | C2-C3-C6-Br7 -60°; C3-C6-O8-C9 -137°; C6-O8-C9-N10 -54°; O8-C9-N10-H15 172° | 0.082 |